**Enthalpies of isomers, calculated (gas phase, 298.15 K)**

C6H14BrOPS (±0.2 kcal/mol):

{"isomer": "CP(C)[C@H](Br)CC[S@@](C)=O", "delta_h_relative_to_the_lowest_isomer_listed_kcal_per_mol": 0.2}
{"isomer": "CP(C)[C@H](Br)CC[S@](C)=O", "delta_h_relative_to_the_lowest_isomer_listed_kcal_per_mol": 0.0}

C8H13NO (±0.2 kcal/mol):

{"isomer": "C/C(=C\\C(N)=O)C1CCC1", "delta_h_relative_to_the_lowest_isomer_listed_kcal_per_mol": 0.0}
{"isomer": "C/C(=C/C(N)=O)C1CCC1", "delta_h_relative_to_the_lowest_isomer_listed_kcal_per_mol": 0.0}

C7H13NO2 (±0.2 kcal/mol):

{"isomer": "C/N=C(\\CCO)CC(C)=O", "delta_h_relative_to_the_lowest_isomer_listed_kcal_per_mol": 0.5}
{"isomer": "C/N=C(/CCO)CC(C)=O", "delta_h_relative_to_the_lowest_isomer_listed_kcal_per_mol": 0.0}

C6H9NO4 (±0.5 kcal/mol):

{"isomer": "C#CC[C@H](O)[C@H](O)C[N+](=O)[O-]", "delta_h_relative_to_the_lowest_isomer_listed_kcal_per_mol": 109.9}
{"isomer": "O=C(C[C@H]1CO1)O/N=C/CO", "delta_h_relative_to_the_lowest_isomer_listed_kcal_per_mol": 77.9}
{"isomer": "CC[C@H]1C[C@H]([N+](=O)[O-])C(=O)O1", "delta_h_relative_to_the_lowest_isomer_listed_kcal_per_mol": 63.3}
{"isomer": "CC(=O)COC(=O)NCC=O", "delta_h_relative_to_the_lowest_isomer_listed_kcal_per_mol": 6.3}
{"isomer": "NC(=O)C(=O)CC(=O)CCO", "delta_h_relative_to_the_lowest_isomer_listed_kcal_per_mol": 1.3}
{"isomer": "NCC(=O)/C=C(\\O)CC(=O)O", "delta_h_relative_to_the_lowest_isomer_listed_kcal_per_mol": 0.0}

C5H9ClO3S (±0.2 kcal/mol):

{"isomer": "COC(=O)C[C@H](Cl)[S@](C)=O", "delta_h_relative_to_the_lowest_isomer_listed_kcal_per_mol": 0.5}
{"isomer": "COC(=O)C[C@H](Cl)[S@@](C)=O", "delta_h_relative_to_the_lowest_isomer_listed_kcal_per_mol": 0.0}

C12H18N4O4 (±0.3 kcal/mol):

{"isomer": "CN(CO[C@H]1[C@H](C=O)CCC[C@H]1/C=N\\O)c1ncon1", "delta_h_relative_to_the_lowest_isomer_listed_kcal_per_mol": 1.3}
{"isomer": "CN(CO[C@@H]1[C@@H](/C=N/O)CCC[C@H]1C=O)c1ncon1", "delta_h_relative_to_the_lowest_isomer_listed_kcal_per_mol": 0.5}
{"isomer": "CN(CO[C@H]1[C@@H](C=O)CCC[C@@H]1/C=N/O)c1ncon1", "delta_h_relative_to_the_lowest_isomer_listed_kcal_per_mol": 0.3}
{"isomer": "CN(CO[C@H]1[C@H](C=O)CCC[C@H]1/C=N/O)c1ncon1", "delta_h_relative_to_the_lowest_isomer_listed_kcal_per_mol": 0.0}

C9H19NO (±0.5 kcal/mol):

{"isomer": "C[C@H]([C@H]1CCCOC1)N(C)C", "delta_h_relative_to_the_lowest_isomer_listed_kcal_per_mol": 31.8}
{"isomer": "CNCOC1CCCCCC1", "delta_h_relative_to_the_lowest_isomer_listed_kcal_per_mol": 28.4}
{"isomer": "CCC/N=C(\\CC(C)C)OC", "delta_h_relative_to_the_lowest_isomer_listed_kcal_per_mol": 21.8}
{"isomer": "CC(C)(C)[C@H]1CO[C@H](CN)C1", "delta_h_relative_to_the_lowest_isomer_listed_kcal_per_mol": 18.0}
{"isomer": "CCO[C@H]1CCC[C@@H](CN)C1", "delta_h_relative_to_the_lowest_isomer_listed_kcal_per_mol": 17.4}
{"isomer": "CC(=O)C[C@H](CN)C(C)(C)C", "delta_h_relative_to_the_lowest_isomer_listed_kcal_per_mol": 10.3}
{"isomer": "CCCN(C)C(=O)CC(C)C", "delta_h_relative_to_the_lowest_isomer_listed_kcal_per_mol": 4.9}
{"isomer": "CCCCCCCNC(C)=O", "delta_h_relative_to_the_lowest_isomer_listed_kcal_per_mol": 0.0}

C10H18OS (±0.2 kcal/mol):

{"isomer": "C1CC[C@H]2CCSCO[C@H]2CC1", "delta_h_relative_to_the_lowest_isomer_listed_kcal_per_mol": 2.4}
{"isomer": "C1CC[C@H]2CCSCO[C@@H]2CC1", "delta_h_relative_to_the_lowest_isomer_listed_kcal_per_mol": 0.0}